Computed enthalpies of isomers of C6H13N3OS2 (gas phase, 298.15 K, ±0.2 kcal/mol):

isomer: relative enthalpy (kcal/mol)
CSCN(C)[C@H]1[C@@H](S)N1/C=N\O: 0.0
CSCN(C)[C@H]1[C@@H](S)N1/C=N/O: 0.0
CSCN(C)[C@H]1[C@H](S)N1/C=N\O: 1.0
CSCN(C)[C@H]1[C@H](S)N1/C=N/O: 1.9